Conformers of CC(=O)c1cccc(/C=C/CC=O)c1 (calculated, isolated molecules, atoms numbered as in the SMILES, hydrogens last, machine-learned potential, ±0.004 eV):

conformer: shape, ΔE (eV)
1: C1-C2-C4-C5 0°; C7-C8-C9-C10 -14°; C9-C10-C11-C12 -128°; C10-C11-C12-O13 -4°, 0.000
2: C1-C2-C4-C5 178°; C7-C8-C9-C10 163°; C9-C10-C11-C12 -127°; C10-C11-C12-O13 -4°, 0.004
3: C1-C2-C4-C5 -179°; C7-C8-C9-C10 -18°; C9-C10-C11-C12 -128°; C10-C11-C12-O13 -5°, 0.013
4: C1-C2-C4-C5 0°; C7-C8-C9-C10 -177°; C9-C10-C11-C12 -108°; C10-C11-C12-O13 -118°, 0.016